Computed enthalpies of isomers (isolated molecules, 298.15 K, from a machine-learned potential, ±1.1 kJ/mol):

**C13H21NOS**

isomer                          relative enthalpy (kJ/mol)
CCOc1sccc1C[C@@H]1CCCN[C@H]1C   0
CCOc1sccc1C[C@@H]1CCCN[C@@H]1C  0

**C3H11NOSi2**

isomer                relative enthalpy (kJ/mol)
N=C(C[SiH3])OC[SiH3]  216
CC(=O)N[SiH2]C[SiH3]  0

**C14H25N3O3S**

isomer                                                  relative enthalpy (kJ/mol)
O=C(N[C@@H]1CO[C@@H]2NCC[C@H]2SC1)[C@@H]1CCCCN[C@@H]1O  5
O=C(N[C@@H]1CO[C@H]2NCC[C@@H]2SC1)[C@@H]1CCCCN[C@H]1O   5
O=C(N[C@@H]1CO[C@H]2NCC[C@@H]2SC1)[C@H]1CCCCN[C@@H]1O   2
O=C(N[C@@H]1CO[C@@H]2NCC[C@@H]2SC1)[C@H]1CCCCN[C@@H]1O  0

**C17H15F**

isomer                           relative enthalpy (kJ/mol)
Fc1ccc(/C=C\c2cccc(C3CC3)c2)cc1  8
Fc1ccc(/C=C/c2cccc(C3CC3)c2)cc1  0

**C10H7N5O**

isomer                          relative enthalpy (kJ/mol)
C(=N/c1cccc2[nH]cnc12)/c1cnon1  18
C(=N\c1cccc2[nH]cnc12)/c1cnon1  0

**C5H8ClNO**

isomer          relative enthalpy (kJ/mol)
OC/C=C\C=N/CCl  23
OC/C=C/C=N\CCl  10
OC/C=C\C=N\CCl  5
OC/C=C/C=N/CCl  0

**C9H13ClF2S**

isomer                                relative enthalpy (kJ/mol)
FC(F)[C@@H]1CC[C@]2(Cl)SCC[C@H]2C1    28
FC(F)[C@@H]1CC[C@@]2(Cl)SCC[C@H]2C1   7
FC(F)[C@@H]1CC[C@@]2(Cl)SCC[C@@H]2C1  4
FC(F)[C@@H]1CC[C@]2(Cl)SCC[C@@H]2C1   0

**C13H10N2**

isomer                        relative enthalpy (kJ/mol)
N#C/C(=C\c1ccc(C#N)cc1)C1CC1  2
N#C/C(=C/c1ccc(C#N)cc1)C1CC1  0